Proton affinities of C=Cc1cc(C)[nH]n1, computed (isolated molecules, 298.15 K, ±0.5 kcal/mol)

ion formed,atom,proton affinity (kcal/mol)
C=Cc1cc(C)[nH][nH+]1,N,221.3